Enthalpies of isomers (computed, isolated molecules, 298.15 K)

**C2H3N5OS (±0.008 eV)**

isomer,ΔH relative to the lowest isomer listed (eV)
O/N=C\Sc1nn[nH]n1,0.000
O/N=C/Sc1nn[nH]n1,0.163

**C11H19NSSi (±0.01 eV)**

isomer,ΔH relative to the lowest isomer listed (eV)
CN(/C=C/[Si](C)(C)C)Cc1cccs1,0.000
CN(/C=C\[Si](C)(C)C)Cc1cccs1,0.230

**C8H7ClFN (±0.009 eV)**

isomer,ΔH relative to the lowest isomer listed (eV)
F[N@@]1C[C@@H]1c1ccc(Cl)cc1,0.000
F[N@@]1C[C@H]1c1ccc(Cl)cc1,0.080

**C13H11NOS (±0.03 eV)**

isomer,ΔH relative to the lowest isomer listed (eV)
C=Cc1cscc1NC(=O)c1ccccc1,0.000
N#Cc1ccc(C[C@@H](O)c2cccs2)cc1,0.108
Cc1csc(C#N)c1[C@@H](O)c1ccccc1,0.122
S=C(Cc1ccncc1)Oc1ccccc1,0.413
COCc1ccc(-c2ccc(C#N)cc2)s1,0.566
O=C[C@@H](/C=C/c1cccs1)c1ccncc1,0.912
C#CCCOC(=S)Cc1ccc(C#N)cc1,2.065
C#CCCC(=S)OCc1ccc(C#N)cc1,2.123

**C14H21N3O2S (±0.013 eV)**

isomer,ΔH relative to the lowest isomer listed (eV)
NC(=O)[C@@H]1CC[C@@H](/C=C(/CCO)CCc2ncns2)C1,0.000
NC(=O)[C@@H]1CC[C@H](/C=C(/CCO)CCc2ncns2)C1,0.148
NC(=O)[C@@H]1CC[C@@H](/C=C(\CCO)CCc2ncns2)C1,0.186
NC(=O)[C@@H]1CC[C@H](/C=C(\CCO)CCc2ncns2)C1,0.211

**C12H14F3N3O2 (±0.04 eV)**

isomer,ΔH relative to the lowest isomer listed (eV)
CC(=O)[C@@]1(CN)NC[C@@H](OC(F)(F)F)c2cnccc21,0.000
C#Cc1cc([C@@](C)(CCOC(F)(F)F)CNO)cnn1,4.427

**C7H10ClF3 (±0.009 eV)**

isomer,ΔH relative to the lowest isomer listed (eV)
FC(F)(F)[C@@H]1CCC[C@@H](Cl)C1,0.000
FC(F)(F)[C@@H]1CCC[C@H](Cl)C1,0.013

**C17H27F2N3O (±0.04 eV)**

isomer,ΔH relative to the lowest isomer listed (eV)
CN(c1cccnc1)[C@@H](N)[C@]1(O)CC[C@H](C(F)(F)C(C)(C)C)C1,0.000
CCOc1cn[nH]c1N(C)[C@@H]1CC[C@@H](C(F)F)[C@@H]2CCC[C@H]2C1,1.321